**Isomers, computed (isolated molecules, 298.15 K)**

C11H12O3 (±0.01 eV):

| isomer | relative enthalpy (eV) |
| --- | --- |
| O=C1[C@H](O)CC[C@@H]1Oc1ccccc1 | 0.021 |
| O=C1[C@H](Oc2ccccc2)CC[C@H]1O | 0.000 |

C14H18O2S (±0.012 eV):

| isomer | relative enthalpy (eV) |
| --- | --- |
| c1ccc(S[C@]23CCCO[C@H]2CCOC3)cc1 | 0.075 |
| c1ccc(S[C@]23CCCO[C@@H]2CCOC3)cc1 | 0.000 |

C6H8N2O (±0.008 eV):

| isomer | relative enthalpy (eV) |
| --- | --- |
| C/N=C(/C#N)C[C@H]1CO1 | 0.129 |
| C/N=C(\C#N)C[C@H]1CO1 | 0.000 |

C10H10N10OS2 (±0.014 eV):

| isomer | relative enthalpy (eV) |
| --- | --- |
| ON[C@H]1Sc2snnc2C[C@@H]1CNc1nnc2ncnnc2n1 | 0.077 |
| ON[C@H]1Sc2snnc2C[C@H]1CNc1nnc2ncnnc2n1 | 0.000 |

C10H17NO (±0.01 eV):

| isomer | relative enthalpy (eV) |
| --- | --- |
| C=C[C@H](O/C=C/C(=C)C)N(C)C | 0.008 |
| C=C[C@H](O/C=C\C(=C)C)N(C)C | 0.000 |

C17H27FN2O (±0.04 eV):

| isomer | relative enthalpy (eV) |
| --- | --- |
| CN/C(=C/[C@H]1CC[C@H]2N[C@@H]12)[C@H]1CC[C@H](F)[C@@H](CC(C)=O)C1 | 0.977 |
| C[C@H]1CC[C@H]2[C@@H](CCN[C@H]3OCC[C@](C)(F)C[C@@]32C#N)C1 | 0.000 |

C13H15NO (±0.011 eV):

| isomer | relative enthalpy (eV) |
| --- | --- |
| C=C(CO/C=C/C1CC1)c1ccncc1 | 0.073 |
| C=C(CO/C=C\C1CC1)c1ccncc1 | 0.000 |

C6H11NO3 (±0.009 eV):

| isomer | relative enthalpy (eV) |
| --- | --- |
| CC(=O)O/C=N\CCCO | 0.017 |
| CC(=O)O/C=N/CCCO | 0.000 |